**Isomers (computed, isolated molecules, 298.15 K)**

C15H16N2 (±1.1 kJ/mol)

| isomer | ΔH relative to the lowest isomer listed (kJ/mol) |
| --- | --- |
| C=C[C@H](N/C=C/c1ccc(C#N)cc1)C1CC1 | 0.0 |
| C=C[C@H](N/C=C\c1ccc(C#N)cc1)C1CC1 | 3.6 |

C10H9ClN2O2 (±1 kJ/mol)

| isomer | ΔH relative to the lowest isomer listed (kJ/mol) |
| --- | --- |
| O=[N+]([O-])c1ccc(/N=C/C=C/CCl)cc1 | 0.0 |
| O=[N+]([O-])c1ccc(/N=C/C=C\CCl)cc1 | 8.6 |
| O=[N+]([O-])c1ccc(/N=C\C=C\CCl)cc1 | 9.7 |
| O=[N+]([O-])c1ccc(/N=C\C=C/CCl)cc1 | 19.5 |

C20H26N2O2 (±4 kJ/mol)

| isomer | ΔH relative to the lowest isomer listed (kJ/mol) |
| --- | --- |
| COc1cccc2c(/C(C)=N/[C@H]3C[C@H](N)C[C@@H]3CCO)cccc12 | 0.0 |
| c1ccc(NC[C@H]2CCO[C@H]3COC[C@H](Cc4cc[nH]c4)[C@H]23)cc1 | 16.3 |
| C=C[C@H]1CC[C@](OCC)(OCc2cccc3cnc(C)cc23)CN1 | 20.2 |
| CO[C@H]1CC[C@@H]1COc1nccc2c3c(cnc12)CCCCCC3 | 54.4 |
| c1ccc2nnc(OC[C@H]3C[C@@H]4CCCCC[C@H]4CCO3)cc2c1 | 82.4 |

C13H23NO (±1 kJ/mol)

| isomer | ΔH relative to the lowest isomer listed (kJ/mol) |
| --- | --- |
| C1CC[C@H]2CCO[C@H]3CCCN[C@@]23CC1 | 0.0 |
| C1CC[C@H]2CCO[C@H]3CCCN[C@]23CC1 | 0.2 |
| C1CC[C@H]2CCO[C@@H]3CCCN[C@]23CC1 | 6.5 |
| C1CC[C@H]2CCO[C@@H]3CCCN[C@@]23CC1 | 28.4 |

C9H12ClNS (±0.9 kJ/mol)

| isomer | ΔH relative to the lowest isomer listed (kJ/mol) |
| --- | --- |
| CN(/C=C/c1cccs1)CCCl | 0.0 |
| CN(/C=C\c1cccs1)CCCl | 17.5 |

C14H19ClFNO (±1.2 kJ/mol)

| isomer | ΔH relative to the lowest isomer listed (kJ/mol) |
| --- | --- |
| Cc1ccc(CO[C@H]2[C@H]3[C@H](CC[C@@H]3F)C[C@@H]2Cl)[nH]1 | 0.0 |
| Cc1ccc(CO[C@H]2[C@H]3[C@H](CC[C@@H]3F)C[C@H]2Cl)[nH]1 | 0.5 |
| Cc1ccc(CO[C@H]2[C@H]3[C@H](CC[C@H]3F)C[C@@H]2Cl)[nH]1 | 9.2 |
| Cc1ccc(CO[C@H]2[C@H]3[C@@H](CC[C@H]3F)C[C@@H]2Cl)[nH]1 | 44.8 |